Calculated conformers of CC(=O)c1cnccc1C=O (isolated molecules, atoms numbered as in the SMILES, hydrogens last, ±0.4 kJ/mol):

| conformer | shape | ΔE (kJ/mol) |
| --- | --- | --- |
| 1 | C1-C2-C4-C5 21°; C8-C9-C10-O11 27° | 0.00 |
| 2 | C1-C2-C4-C5 -109°; C8-C9-C10-O11 -174° | 7.88 |
| 3 | C1-C2-C4-C5 138°; C8-C9-C10-O11 -16° | 12.32 |